**Calculated enthalpies of homolysis (gas phase, 298.15 K, some bonds left out, from a machine-learned potential, ±0.4 kcal/mol)**

**1-butanol, CCCCO**

| bond | radicals formed | enthalpy of homolysis (kcal/mol) |
| --- | --- | --- |
| C-C | [CH2]CC + [CH2]O | 86.1 |
| C-C | ethyl radical, [CH2]C + [CH2]CO | 88.7 |
| C-C | methyl radical, [CH3] + [CH2]CCO | 89.4 |
| C-O | [CH2]CCC + hydroxyl radical, [OH] | 93.9 |
| C-H | CCC[CH]O + hydrogen atom, [H] | 94.9 |
| C-H | C[CH]CCO + hydrogen atom, [H] | 98.4 |
| C-H | CC[CH]CO + hydrogen atom, [H] | 99.4 |
| C-H | [CH2]CCCO + hydrogen atom, [H] | 101.5 |
| O-H | CCCC[O] + hydrogen atom, [H] | 104.5 |

**FC(F)(F)OC=CS**

| bond | radicals formed | enthalpy of homolysis (kcal/mol) |
| --- | --- | --- |
| C-O | F[C](F)F + [O]C=CS | 69.1 |
| S-H | FC(F)(F)OC=C[S] + hydrogen atom, [H] | 79.8 |
| C-S | [CH]=COC(F)(F)F + sulfanyl radical, [SH] | 90.0 |
| C-H | FC(F)(F)OC=[C]S + hydrogen atom, [H] | 107.7 |
| C-O | [O]C(F)(F)F + [CH]=CS | 109.7 |
| C-H | FC(F)(F)O[C]=CS + hydrogen atom, [H] | 112.9 |
| C-F | fluorine atom, [F] + F[C](F)OC=CS | 127.8 |

**Cc1ccnnc1S**

| bond | radicals formed | enthalpy of homolysis (kcal/mol) |
| --- | --- | --- |
| C-S | Cc1[c]nncc1 + sulfanyl radical, [SH] | 86.4 |
| S-H | Cc1ccnnc1[S] + hydrogen atom, [H] | 87.8 |
| C-H | [CH2]c1ccnnc1S + hydrogen atom, [H] | 90.9 |
| C-C | methyl radical, [CH3] + Sc1[c]ccnn1 | 104.4 |
| C-H | Cc1c[c]nnc1S + hydrogen atom, [H] | 109.3 |
| C-H | Cc1[c]cnnc1S + hydrogen atom, [H] | 111.8 |

**CC(C)Oc1nnsn1**

| bond | radicals formed | enthalpy of homolysis (kcal/mol) |
| --- | --- | --- |
| C-C | methyl radical, [CH3] + C[CH]Oc1nnsn1 | 90.0 |
| C-H | C[C](C)Oc1nnsn1 + hydrogen atom, [H] | 99.1 |
| C-H | [CH2]C(C)Oc1nnsn1 + hydrogen atom, [H] | 103.0 |
| C-O | CC(C)[O] + [c]1nnsn1 | 111.6 |

**COCC(C)(C)C(=O)O**

| bond | radicals formed | enthalpy of homolysis (kcal/mol) |
| --- | --- | --- |
| C-C | [CH2]OC + C[C](C)C(=O)O | 76.7 |
| C-C | COC[C](C)C(=O)O + methyl radical, [CH3] | 81.5 |
| C-O | methyl radical, [CH3] + CC(C)(C[O])C(=O)O | 83.6 |
| C-O | methoxy radical, C[O] + [CH2]C(C)(C)C(=O)O | 86.7 |
| C-C | COC[C](C)C + O=[C]O | 90.4 |
| C-H | CO[CH]C(C)(C)C(=O)O + hydrogen atom, [H] | 96.6 |
| C-H | [CH2]OCC(C)(C)C(=O)O + hydrogen atom, [H] | 96.6 |
| C-H | [CH2]C(C)(COC)C(=O)O + hydrogen atom, [H] | 102.3 |
| C-O | COCC(C)(C)[C]=O + hydroxyl radical, [OH] | 108.5 |
| O-H | COCC(C)(C)C([O])=O + hydrogen atom, [H] | 108.8 |

**CC(CN)C(F)F**

| bond | radicals formed | enthalpy of homolysis (kcal/mol) |
| --- | --- | --- |
| C-C | C[CH]C(F)F + [CH2]N | 83.1 |
| C-N | [CH2]C(C)C(F)F + amino radical, [NH2] | 86.2 |
| C-H | CC([CH]N)C(F)F + hydrogen atom, [H] | 91.5 |
| C-C | methyl radical, [CH3] + NC[CH]C(F)F | 91.5 |
| C-C | C[CH]CN + F[CH]F | 95.6 |
| C-H | C[C](CN)C(F)F + hydrogen atom, [H] | 99.0 |
| N-H | CC(C[NH])C(F)F + hydrogen atom, [H] | 99.6 |
| C-H | CC(CN)[C](F)F + hydrogen atom, [H] | 101.8 |
| C-H | [CH2]C(CN)C(F)F + hydrogen atom, [H] | 102.0 |
| C-F | CC([CH]F)CN + fluorine atom, [F] | 122.0 |

**COC=CP**

| bond | radicals formed | enthalpy of homolysis (kcal/mol) |
| --- | --- | --- |
| C-O | methyl radical, [CH3] + [O]C=CP | 58.7 |
| P-H | COC=C[PH] + hydrogen atom, [H] | 74.3 |
| C-P | [CH]=COC + [PH2] | 83.2 |
| C-H | [CH2]OC=CP + hydrogen atom, [H] | 98.2 |
| C-O | methoxy radical, C[O] + [CH]=CP | 99.6 |
| C-H | COC=[C]P + hydrogen atom, [H] | 102.4 |
| C-H | CO[C]=CP + hydrogen atom, [H] | 108.4 |

**CN=CCBr**

| bond | radicals formed | enthalpy of homolysis (kcal/mol) |
| --- | --- | --- |
| C-Br | [CH2]C=NC + bromine atom, [Br] | 58.8 |
| C-N | methyl radical, [CH3] + [N]=CCBr | 76.2 |
| C-H | [CH2]N=CCBr + hydrogen atom, [H] | 88.1 |
| C-H | CN=C[CH]Br + hydrogen atom, [H] | 88.7 |
| C-C | [CH]=NC + [CH2]Br | 89.0 |
| C-H | CN=[C]CBr + hydrogen atom, [H] | 99.0 |